Enthalpies of homolysis of CS(=O)(=O)C1CCCC1C(F)(F)F, computed (isolated molecules, 298.15 K, machine-learned potential, ±2 kJ/mol):

| bond | radicals formed | enthalpy of homolysis (kJ/mol) |
| --- | --- | --- |
| C-S | methyl radical, [CH3] + O=[S](=O)C1CCCC1C(F)(F)F | 303 |
| C-S | C[S](=O)=O + FC(F)(F)C1[CH]CCC1 | 294 |
| C-C | CS(=O)(=O)C1[CH]CCC1 + F[C](F)F | 410 |
| C-F | CS(=O)(=O)C1CCCC1[C](F)F + fluorine atom, [F] | 534 |
| C-H | [CH2]S(=O)(=O)C1CCCC1C(F)(F)F + hydrogen atom, [H] | 437 |
| C-H | CS(=O)(=O)[C]1CCCC1C(F)(F)F + hydrogen atom, [H] | 411 |
| C-H | CS(=O)(=O)C1[CH]CCC1C(F)(F)F + hydrogen atom, [H] | 409 |
| C-H | CS(=O)(=O)C1C[CH]CC1C(F)(F)F + hydrogen atom, [H] | 415 |
| C-H | CS(=O)(=O)C1CC[CH]C1C(F)(F)F + hydrogen atom, [H] | 417 |
| C-H | CS(=O)(=O)C1CCC[C]1C(F)(F)F + hydrogen atom, [H] | 410 |